Electron affinities of radicals (computed, isolated molecules, 298.15 K, ±0.02 eV):

radical	anion	electron affinity (eV)
[C]#Cc1cccc(C(N)=O)n1	[C-]#Cc1cccc(C(N)=O)n1	3.659